Deprotonation enthalpy by substituent, calculated (isolated molecules, 298.15 K, ±2 kJ/mol)

substituent: molecule, product, deprotonation enthalpy (kJ/mol)
carbamoyl: C=CCC(=O)NCC(N)=O, C=CCC(=O)N[CH-]C(N)=O, 1517
nitro: C=CCC(=O)NC[N+](=O)[O-], C=CCC(=O)N[CH-][N+](=O)[O-], 1441
methylsulfonyl: C=CCC(=O)NCS(C)(=O)=O, C=CCC(=O)N[CH-]S(C)(=O)=O, 1496
cyano: C=CCC(=O)NCC#N, C=CCC(=O)N[CH-]C#N, 1500
methoxycarbonyl: C=CCC(=O)NCC(=O)OC, C=CCC(=O)N[CH-]C(=O)OC, 1500
carboxy: C=CCC(=O)NCC(=O)O, C=CCC(=O)N[CH-]C(=O)O, 1488
acetyl: C=CCC(=O)NCC(C)=O, C=CCC(=O)N[CH-]C(C)=O, 1472
formyl: C=CCC(=O)NCC=O, C=CCC(=O)N[CH-]C=O, 1463